Electron affinities of radicals (calculated, isolated molecules, 298.15 K, from a machine-learned potential, ±2 kJ/mol)

| radical | anion | electron affinity (kJ/mol) |
| --- | --- | --- |
| CCC1CCCCC1[S] | CCC1CCCCC1[S-] | 210.9 |
| CCC1CCCC[C]1S(C)(=O)=O | CCC1CCCC[C-]1S(C)(=O)=O | 173.6 |
| [CH2]S(=O)(=O)C1CCCCC1CC | [CH2-]S(=O)(=O)C1CCCCC1CC | 222.3 |
| CN(C)C1CCCC[C]1C#N | CN(C)C1CCCC[C-]1C#N | 139.6 |
| CN(C)C1CCCC[C]1C(N)=O | CN(C)C1CCCC[C-]1C(N)=O | 125.6 |
| CN(C)C1CCCCC1C([NH])=O | CN(C)C1CCCCC1C([NH-])=O | 271.1 |
| CN(C)C1CCCC[C]1C=O | CN(C)C1CCCC[C-]1C=O | 172.1 |